## Bond dissociation enthalpy by substituent (calculated, gas phase, 298.15 K, machine-learned potential, ±2 kJ/mol)

{"substituent": "ethynyl", "molecule": "C#CCC(C)CCc1ccccc1", "product": "C#C[CH2] + C[CH]CCc1ccccc1", "bond_dissociation_enthalpy_kj_per_mol": 326.5}
{"substituent": "acetamido", "molecule": "CC(=O)NCC(C)CCc1ccccc1", "product": "[CH2]NC(C)=O + C[CH]CCc1ccccc1", "bond_dissociation_enthalpy_kj_per_mol": 350.3}
{"substituent": "methoxy", "molecule": "COCC(C)CCc1ccccc1", "product": "[CH2]OC + C[CH]CCc1ccccc1", "bond_dissociation_enthalpy_kj_per_mol": 357.2}
{"substituent": "acetoxy", "molecule": "CC(=O)OCC(C)CCc1ccccc1", "product": "[CH2]OC(C)=O + C[CH]CCc1ccccc1", "bond_dissociation_enthalpy_kj_per_mol": 370.1}
{"substituent": "benzyl", "molecule": "CC(CCc1ccccc1)CCc1ccccc1", "product": "C[CH]CCc1ccccc1 + [CH2]Cc1ccccc1", "bond_dissociation_enthalpy_kj_per_mol": 370.8}

{"substituent": "methoxy", "molecule": "COCCCCCBr", "product": "[CH2]CCOC + [CH2]CBr", "bond_dissociation_enthalpy_kj_per_mol": 365.3}
{"substituent": "tert-butyl", "molecule": "CC(C)(C)CCCCCBr", "product": "[CH2]CCC(C)(C)C + [CH2]CBr", "bond_dissociation_enthalpy_kj_per_mol": 365.4}
{"substituent": "fluoro", "molecule": "FCCCCCBr", "product": "[CH2]CCF + [CH2]CBr", "bond_dissociation_enthalpy_kj_per_mol": 365.5}
{"substituent": "hydroxy", "molecule": "OCCCCCBr", "product": "[CH2]CCO + [CH2]CBr", "bond_dissociation_enthalpy_kj_per_mol": 365.6}
{"substituent": "nitro", "molecule": "O=[N+]([O-])CCCCCBr", "product": "[CH2]CC[N+](=O)[O-] + [CH2]CBr", "bond_dissociation_enthalpy_kj_per_mol": 366.9}

{"substituent": "carbamoyl", "molecule": "NC(=O)c1cccc(NCF)c1", "product": "NC(=O)c1[c]c(NCF)ccc1 + [H]", "bond_dissociation_enthalpy_kj_per_mol": 467.2}
{"substituent": "acetyl", "molecule": "CC(=O)c1cccc(NCF)c1", "product": "CC(=O)c1[c]c(NCF)ccc1 + [H]", "bond_dissociation_enthalpy_kj_per_mol": 470.5}
{"substituent": "benzyl", "molecule": "FCNc1cccc(Cc2ccccc2)c1", "product": "FCNc1[c]c(Cc2ccccc2)ccc1 + [H]", "bond_dissociation_enthalpy_kj_per_mol": 473.1}
{"substituent": "acetoxy", "molecule": "CC(=O)Oc1cccc(NCF)c1", "product": "CC(=O)Oc1[c]c(NCF)ccc1 + [H]", "bond_dissociation_enthalpy_kj_per_mol": 473.9}
{"substituent": "ethynyl", "molecule": "C#Cc1cccc(NCF)c1", "product": "C#Cc1[c]c(NCF)ccc1 + [H]", "bond_dissociation_enthalpy_kj_per_mol": 477.9}